# Calculated effects of one substituent (gas phase, 298.15 K, from a machine-learned potential, ±2 kJ/mol)

## Bond dissociation enthalpy

| substituent | molecule | product | bond dissociation enthalpy (kJ/mol) |
| --- | --- | --- | --- |
| hydroxymethyl | O=C(O)CCC(=O)CCO | O=C(O)C[CH]C(=O)CCO + [H] | 388 |
| benzyl | O=C(O)CCC(=O)CCc1ccccc1 | O=C(O)C[CH]C(=O)CCc1ccccc1 + [H] | 388 |
| hydroxy | O=C(O)CCC(=O)CO | O=C(O)C[CH]C(=O)CO + [H] | 392 |
| H | CC(=O)CCC(=O)O | CC(=O)[CH]CC(=O)O + [H] | 392 |
| oxiranyl | O=C(O)CCC(=O)CC1CO1 | O=C(O)C[CH]C(=O)CC1CO1 + [H] | 393 |
| phenyl | O=C(O)CCC(=O)Cc1ccccc1 | O=C(O)C[CH]C(=O)Cc1ccccc1 + [H] | 393 |
| carboxymethyl | O=C(O)CCC(=O)CCC(=O)O | O=C(O)C[CH]C(=O)CCC(=O)O + [H] | 395 |

| substituent | molecule | product | bond dissociation enthalpy (kJ/mol) |
| --- | --- | --- | --- |
| vinyl | C=CCC#CCOC(C)=O | [CH2]C=C + [C]#CCOC(C)=O | 463 |
| ethynyl | C#CCC#CCOC(C)=O | C#C[CH2] + [C]#CCOC(C)=O | 465 |
| phenyl | CC(=O)OCC#CCc1ccccc1 | [C]#CCOC(C)=O + [CH2]c1ccccc1 | 475 |
| cyano | CC(=O)OCC#CCC#N | [C]#CCOC(C)=O + [CH2]C#N | 479 |
| formyl | CC(=O)OCC#CCC=O | [C]#CCOC(C)=O + [CH2]C=O | 490 |
| dimethylamino | CC(=O)OCC#CCN(C)C | [C]#CCOC(C)=O + [CH2]N(C)C | 490 |
| mercapto | CC(=O)OCC#CCS | [C]#CCOC(C)=O + [CH2]S | 491 |
| acetamido | CC(=O)NCC#CCOC(C)=O | [CH2]NC(C)=O + [C]#CCOC(C)=O | 492 |
| amino | CC(=O)OCC#CCN | [C]#CCOC(C)=O + [CH2]N | 492 |
| methylthio | CSCC#CCOC(C)=O | [CH2]SC + [C]#CCOC(C)=O | 493 |
| methoxycarbonyl | COC(=O)CC#CCOC(C)=O | [CH2]C(=O)OC + [C]#CCOC(C)=O | 499 |
| carboxy | CC(=O)OCC#CCC(=O)O | [C]#CCOC(C)=O + [CH2]C(=O)O | 501 |
| acetyl | CC(=O)CC#CCOC(C)=O | [CH2]C(C)=O + [C]#CCOC(C)=O | 501 |
| methoxy | COCC#CCOC(C)=O | [CH2]OC + [C]#CCOC(C)=O | 503 |
| hydroxy | CC(=O)OCC#CCO | [C]#CCOC(C)=O + [CH2]O | 503 |
| chloro | CC(=O)OCC#CCCl | [C]#CCOC(C)=O + [CH2]Cl | 505 |
| nitro | CC(=O)OCC#CC[N+](=O)[O-] | [C]#CCOC(C)=O + [CH2][N+](=O)[O-] | 506 |
| acetoxy | CC(=O)OCC#CCOC(C)=O | [CH2]OC(C)=O + [C]#CCOC(C)=O | 509 |
| bromo | CC(=O)OCC#CCBr | [C]#CCOC(C)=O + [CH2]Br | 512 |
| cyclopropyl | CC(=O)OCC#CCC1CC1 | [C]#CCOC(C)=O + [CH2]C1CC1 | 515 |
| fluoro | CC(=O)OCC#CCF | [C]#CCOC(C)=O + [CH2]F | 518 |
| methyl | CCC#CCOC(C)=O | [CH2]C + [C]#CCOC(C)=O | 523 |
| carbamoyl | CC(=O)OCC#CCC(N)=O | [C]#CCOC(C)=O + [CH2]C(N)=O | 524 |
| ethyl | CCCC#CCOC(C)=O | [CH2]CC + [C]#CCOC(C)=O | 526 |
| trifluoromethyl | CC(=O)OCC#CCC(F)(F)F | [C]#CCOC(C)=O + [CH2]C(F)(F)F | 528 |
| isopropyl | CC(=O)OCC#CCC(C)C | [C]#CCOC(C)=O + [CH2]C(C)C | 529 |
| H | CC#CCOC(C)=O | [CH3] + [C]#CCOC(C)=O | 529 |
| aminomethyl | CC(=O)OCC#CCCN | [C]#CCOC(C)=O + [CH2]CN | 533 |
| tert-butyl | CC(=O)OCC#CCC(C)(C)C | [C]#CCOC(C)=O + [CH2]C(C)(C)C | 534 |
| benzyl | CC(=O)OCC#CCCc1ccccc1 | [C]#CCOC(C)=O + [CH2]Cc1ccccc1 | 536 |
| hydroxymethyl | CC(=O)OCC#CCCO | [C]#CCOC(C)=O + [CH2]CO | 537 |
| methylsulfonyl | CC(=O)OCC#CCS(C)(=O)=O | [C]#CCOC(C)=O + [CH2]S(C)(=O)=O | 538 |

## Deprotonation enthalpy

| substituent | molecule | product | deprotonation enthalpy (kJ/mol) |
| --- | --- | --- | --- |
| nitro | CC(CC=O)[N+](=O)[O-] | C[C-](CC=O)[N+](=O)[O-] | 1452 |
| formyl | CC(C=O)CC=O | C[C-](C=O)CC=O | 1480 |
| carboxy | CC(CC=O)C(=O)O | C[C-](CC=O)C(=O)O | 1503 |
| acetyl | CC(=O)C(C)CC=O | CC(=O)[C-](C)CC=O | 1504 |
| methylsulfonyl | CC(CC=O)S(C)(=O)=O | C[C-](CC=O)S(C)(=O)=O | 1510 |
| methoxycarbonyl | COC(=O)C(C)CC=O | COC(=O)[C-](C)CC=O | 1517 |
| cyano | CC(C#N)CC=O | C[C-](C#N)CC=O | 1524 |
| carbamoyl | CC(CC=O)C(N)=O | C[C-](CC=O)C(N)=O | 1531 |